## Calculated conformers (isolated molecules, atoms numbered as in the SMILES, hydrogens last, ±0.4 kJ/mol)

### COC(=O)[C@@H]1C[N@]1S

conformer	shape	ΔE (kJ/mol)
1	C1-O2-C3-O4 -1°; O2-C3-C5-C6 -161°; C6-N7-S8-H15 -36°	0.0
2	C1-O2-C3-O4 -1°; O2-C3-C5-C6 -155°; C6-N7-S8-H15 142°	4.7
3	C1-O2-C3-O4 -5°; O2-C3-C5-C6 19°; C6-N7-S8-H15 144°	9.8
4	C1-O2-C3-O4 -3°; O2-C3-C5-C6 15°; C6-N7-S8-H15 -32°	10.5

15
COC(=O)[C@@H]1C[N@]1S conformer 1, 0.0 kJ/mol
C 1.4090 2.1472 0.7453
O 0.3179 1.5949 -0.0031
C 0.1044 0.2932 0.2100
O 0.7712 -0.3871 0.9534
C -1.0466 -0.1944 -0.5948
C -1.6827 -1.4746 -0.1582
N -0.9119 -1.4331 -1.3781
S 0.5583 -2.2814 -1.5553
H 2.3319 1.6293 0.5005
H 1.2166 2.0530 1.8108
H 1.4617 3.1892 0.4538
H -1.6278 0.5736 -1.0829
H -2.7488 -1.5998 -0.2850
H -1.2303 -1.9510 0.7022
H 1.0770 -2.1589 -0.3185

15
COC(=O)[C@@H]1C[N@]1S conformer 2, 4.7 kJ/mol
C 1.1070 1.2347 -2.2140
O 0.4278 0.1178 -1.6252
C 0.0420 0.3137 -0.3599
O 0.2427 1.3265 0.2624
C -0.6612 -0.8835 0.1754
C -1.6229 -0.6339 1.2880
N -0.3752 -1.3227 1.5497
S 0.8490 -0.5002 2.4555
H 1.3644 0.9205 -3.2183
H 1.9989 1.4739 -1.6421
H 0.4527 2.1021 -2.2361
H -0.8166 -1.6879 -0.5279
H -2.5089 -1.2474 1.3666
H -1.7035 0.3955 1.6122
H 1.2038 -1.6092 3.1136

15
COC(=O)[C@@H]1C[N@]1S conformer 3, 9.8 kJ/mol
C -1.5223 -1.7739 -0.6155
O -0.6529 -0.6362 -0.5519
C -0.8635 0.1625 0.5038
O -1.7624 0.0165 1.2907
C 0.1460 1.2534 0.6103
C 0.9750 1.6345 -0.5691
N 1.5888 0.9603 0.5607
S 2.1163 -0.6732 0.3591
H -2.5566 -1.4512 -0.6906
H -1.3996 -2.3844 0.2751
H -1.2216 -2.3203 -1.5014
H -0.1225 1.9891 1.3537
H 1.2662 2.6679 -0.6918
H 0.8205 1.0631 -1.4737
H 3.1885 -0.5080 1.1406

15
COC(=O)[C@@H]1C[N@]1S conformer 4, 10.5 kJ/mol
C 2.0412 0.4425 1.0343
O 0.6990 0.1209 0.6420
C 0.2346 0.8593 -0.3805
O 0.8594 1.7491 -0.8963
C -1.1388 0.4772 -0.8146
C -2.0127 -0.3848 0.0397
N -1.4847 -0.8976 -1.2045
S -0.3710 -2.1843 -1.2647
H 2.1002 1.4811 1.3460
H 2.7234 0.2783 0.2046
H 2.2695 -0.2217 1.8596
H -1.5782 1.2277 -1.4553
H -3.0778 -0.2006 0.0515
H -1.5755 -0.7523 0.9584
H 0.3114 -1.9947 -0.1202

### COC(=O)[C@@H]1CN1c1ccc(C)cc1

conformer	shape	ΔE (kJ/mol)
1	C1-O2-C3-O4 0°; O2-C3-C5-C6 -157°; C6-N7-C8-C9 -57°	0.0
2	C1-O2-C3-O4 -2°; O2-C3-C5-C6 27°; C6-N7-C8-C9 -57°	0.5
3	C1-O2-C3-O4 -7°; O2-C3-C5-C6 10°; C6-N7-C8-C9 49°	2.7
4	C1-O2-C3-O4 0°; O2-C3-C5-C6 -157°; C6-N7-C8-C9 21°	11.9
5	C1-O2-C3-O4 0°; O2-C3-C5-C6 -159°; C6-N7-C8-C9 20°	12.0

### COC(=O)N1CC1

conformer	shape	ΔE (kJ/mol)
1	C1-O2-C3-O4 0°; O2-C3-N5-C6 149°	0.0
2	C1-O2-C3-O4 180°; O2-C3-N5-C6 149°	15.2

14
COC(=O)N1CC1 conformer 1, 0.0 kJ/mol
C 2.2161 -0.7800 -1.1742
O 1.5554 -0.1383 -0.0779
C 0.2305 -0.1083 -0.1851
O -0.3870 -0.5724 -1.1115
N -0.3092 0.5470 0.9510
C -1.5604 1.2753 0.6308
C -1.6300 -0.0077 1.3356
H 2.0006 -0.2571 -2.1020
H 1.8865 -1.8119 -1.2611
H 3.2730 -0.7316 -0.9412
H -1.6628 2.2004 1.1756
H -1.8562 1.2778 -0.4080
H -1.9723 -0.8590 0.7655
H -1.7842 -0.0344 2.4026

14
COC(=O)N1CC1 conformer 2, 15.2 kJ/mol
C -0.5886 -1.6813 -1.4217
O 0.4735 -0.7444 -1.6395
C 0.7219 0.1926 -0.7243
O 1.6107 0.9843 -0.8843
N -0.1515 0.1383 0.4025
C 0.5190 0.5927 1.6459
C -0.4166 1.4875 0.9619
H -0.4189 -2.2566 -0.5175
H -0.5663 -2.3287 -2.2916
H -1.5456 -1.1735 -1.3527
H 0.2046 0.0474 2.5218
H 1.5700 0.8228 1.5540
H 0.0112 2.3140 0.4141
H -1.4233 1.6048 1.3315

### COC(=O)N1C[C@@H]1B(O)O

conformer	shape	ΔE (kJ/mol)
1	C1-O2-C3-O4 1°; O2-C3-N5-C6 -59°; C6-C7-B8-O9 -89°; C7-B8-O9-H17 -6°; C7-B8-O10-H18 178°; hydrogen bond O9-H···O4 1.80 Å	0.0
2	C1-O2-C3-O4 2°; O2-C3-N5-C6 156°; C6-C7-B8-O9 144°; C7-B8-O9-H17 -178°; C7-B8-O10-H18 -1°; hydrogen bond O10-H···O4 2.15 Å	7.4
3	C1-O2-C3-O4 3°; O2-C3-N5-C6 136°; C6-C7-B8-O9 154°; C7-B8-O9-H17 3°; C7-B8-O10-H18 -179°	11.4

18
COC(=O)N1C[C@@H]1B(O)O conformer 1, 0.0 kJ/mol
C -2.2264 -0.2424 2.1667
O -0.8672 -0.4873 1.7861
C -0.6878 -0.6812 0.4774
O -1.5894 -0.6331 -0.3373
N 0.6142 -1.0225 0.2082
C 1.7273 -0.1656 0.5480
C 1.4084 -0.4754 -0.8901
B 0.9398 0.6539 -1.8898
O -0.3395 1.0323 -2.0968
O 1.9475 1.2563 -2.5811
H -2.6071 0.6427 1.6650
H -2.8475 -1.0961 1.9106
H -2.2003 -0.0952 3.2398
H 2.5634 -0.6518 1.0281
H 1.4862 0.8236 0.9138
H 2.0432 -1.2362 -1.3296
H -0.9717 0.4695 -1.6217
H 1.6069 1.9086 -3.1972

18
COC(=O)N1C[C@@H]1B(O)O conformer 2, 7.4 kJ/mol
C 0.7050 -0.3630 2.6898
O -0.2525 -0.6123 1.6541
C 0.2772 -1.0236 0.5043
O 1.4615 -1.2104 0.3271
N -0.7285 -1.2204 -0.4391
C -0.3615 -1.1488 -1.8297
C -1.1640 -0.0349 -1.2240
B -0.4766 1.3637 -1.0185
O -1.2577 2.4584 -1.2068
O 0.8352 1.5420 -0.6965
H 0.1256 -0.0215 3.5391
H 1.2433 -1.2749 2.9315
H 1.4107 0.4010 2.3742
H 0.6797 -0.9630 -2.0579
H -0.8615 -1.8682 -2.4602
H -2.2284 -0.0390 -1.4137
H -0.7622 3.2731 -1.0986
H 1.3547 0.7418 -0.5750

18
COC(=O)N1C[C@@H]1B(O)O conformer 3, 11.4 kJ/mol
C 1.2137 -1.9902 -1.4173
O 0.6577 -0.6865 -1.2334
C 1.2891 0.0424 -0.2996
O 2.2626 -0.3159 0.3084
N 0.7124 1.3059 -0.2127
C 0.4468 1.8751 1.0776
C -0.6951 1.4707 0.1802
B -1.5443 0.2139 0.5728
O -2.8399 0.0407 0.1861
O -0.9637 -0.7294 1.3592
H 2.2519 -1.9195 -1.7298
H 1.1573 -2.5560 -0.4908
H 0.6119 -2.4559 -2.1894
H 0.6896 2.9224 1.1775
H 0.6408 1.2482 1.9372
H -1.1756 2.2689 -0.3744
H -3.1658 0.7335 -0.3874
H -1.5494 -1.4683 1.5360

### COC(=O)N1C[C@@H]1C(C)C

conformer	shape	ΔE (kJ/mol)
1	C1-O2-C3-O4 1°; O2-C3-N5-C6 -141°; C6-C7-C8-C9 -148°	0.0
2	C1-O2-C3-O4 1°; O2-C3-N5-C6 -142°; C6-C7-C8-C9 -24°	2.8
3	C1-O2-C3-O4 1°; O2-C3-N5-C6 -140°; C6-C7-C8-C9 -31°	4.1
4	C1-O2-C3-O4 0°; O2-C3-N5-C6 143°; C6-C7-C8-C9 -147°	12.7
5	C1-O2-C3-O4 2°; O2-C3-N5-C6 -45°; C6-C7-C8-C9 -155°	14.6